Computed vibrations of Cc1cc(/C=C/c2cn[nH]n2)cc(CCO)c1, C13H15N3O (isolated molecules, harmonic)

Harmonic vibrations (cm^-1): 13, 20, 32, 54, 63, 86, 96, 149, 176, 206, 233, 245, 266, 311, 354, 358, 400, 446, 503, 519, 522, 533, 555, 616, 649, 705, 715, 724, 804, 850, 862, 872, 882, 896, 913, 918, 984, 988, 990, 993, 1014, 1024, 1048, 1064, 1068, 1093, 1162, 1186, 1191, 1202, 1209, 1226, 1233, 1273, 1306, 1315, 1338, 1344, 1366, 1379, 1389, 1417, 1421, 1425, 1472, 1477, 1485, 1496, 1498, 1514, 1518, 1556, 1644, 1649, 1701, 3011, 3040, 3044, 3098, 3106, 3106, 3129, 3145, 3157, 3164, 3176, 3187, 3275, 3685, 3810
Zero-point energy: 689.9 kJ/mol
Entropy at 298.15 K (vibrations below 60 cm^-1 counted as 60): 546.7 J/(mol K)
Rotational constants (GHz): 0.843, 0.189, 0.160